Conformers (computed, gas phase, atoms numbered as in the SMILES, hydrogens last, from a machine-learned potential, ±0.004 eV)

**C[Si](C)(C)c1nnccc1NCCc1ccon1**

conformer,shape,energy above the lowest (eV)
1,C1-Si2-C5-N6 -31°; C9-C10-N11-C12 -28°; C10-N11-C12-C13 -67°; N11-C12-C13-C14 -61°; C12-C13-C14-C15 170°,0.000
2,C1-Si2-C5-N6 108°; C9-C10-N11-C12 -16°; C10-N11-C12-C13 -174°; N11-C12-C13-C14 60°; C12-C13-C14-C15 77°,0.014
3,C1-Si2-C5-N6 -127°; C9-C10-N11-C12 12°; C10-N11-C12-C13 176°; N11-C12-C13-C14 -62°; C12-C13-C14-C15 -66°,0.030

**C[Si](C)(C)c1nnnc(N(CN)CS(N)(=O)=O)c1N**

conformer,shape,energy above the lowest (eV)
1,C1-Si2-C5-N6 4°; N8-C9-N10-C11 -153°; C9-N10-C11-N12 -95°; N10-C11-N12-H31 -178°; C9-N10-C13-S14 -93°; hydrogen bond N19-H···N12 1.94 Å,0.000
2,C1-Si2-C5-N6 -118°; N8-C9-N10-C11 8°; C9-N10-C11-N12 66°; N10-C11-N12-H31 -66°; C9-N10-C13-S14 -134°; hydrogen bond N19-H···O17 1.99 Å,0.019
3,C1-Si2-C5-N6 -2°; N8-C9-N10-C11 166°; C9-N10-C11-N12 -61°; N10-C11-N12-H31 -166°; C9-N10-C13-S14 74°; hydrogen bond N12-H···O17 2.15 Å; hydrogen bond N15-H···N8 2.29 Å; hydrogen bond N19-H···N12 1.95 Å,0.021
4,C1-Si2-C5-N6 176°; N8-C9-N10-C11 129°; C9-N10-C11-N12 142°; N10-C11-N12-H31 -92°; C9-N10-C13-S14 75°; hydrogen bond N15-H···N8 2.13 Å,0.061
5,C1-Si2-C5-N6 -2°; N8-C9-N10-C11 -23°; C9-N10-C11-N12 -166°; N10-C11-N12-H31 -136°; C9-N10-C13-S14 -72°,0.113

**C[Si](C)(C)c1nnncc1C(=O)Nc1ccc2ccccc2c1**

conformer,shape,energy above the lowest (eV)
1,C1-Si2-C5-N6 -139°; C9-C10-C11-O12 -132°; C10-C11-N13-C14 -180°; C11-N13-C14-C15 -172°,0.000
2,C1-Si2-C5-N6 -95°; C9-C10-C11-O12 -52°; C10-C11-N13-C14 175°; C11-N13-C14-C15 174°,0.020
3,C1-Si2-C5-N6 -137°; C9-C10-C11-O12 -133°; C10-C11-N13-C14 178°; C11-N13-C14-C15 22°,0.028